Isomers of C8H14F2O2, computed (gas phase, 298.15 K, from a machine-learned potential, ±0.2 kcal/mol):

isomer	enthalpy above the lowest of these (kcal/mol)
OCC[C@@H]1COC[C@H](C(F)F)C1	0.0
OCC[C@@H]1COC[C@@H](C(F)F)C1	0.1